Distorted molecules, calculated positions (Å) and forces (eV/Å, ±0.009). Atoms in the order of the SMILES, hydrogens last

COC(=O)[C@H]1CC[C@@H](CF)C1:

Energy above the relaxed shape: 3.33 eV

atom x y z Fx Fy Fz
C1 -0.74 -3.27 -1.27 0.44 -3.12 -1.33
O2 0.09 -2.18 -1.46 -0.35 -0.80 -2.50
C3 0.14 -1.41 -0.47 0.60 3.85 6.20
O4 -0.25 -1.65 0.72 0.50 0.03 -3.92
C5 0.86 -0.08 -0.79 3.16 -1.36 1.81
C6 0.10 0.96 -1.44 -8.67 -4.99 2.48
C7 -0.79 1.44 -0.14 0.44 5.80 -4.95
C8 0.22 1.71 0.88 1.84 -1.85 3.89
C9 -0.36 1.38 2.38 5.50 7.88 -1.91
F10 -1.27 2.34 2.67 -1.19 0.67 0.37
C11 1.32 0.63 0.56 2.59 -1.71 0.82
H12 -1.74 -3.03 -1.01 -0.83 0.60 0.12
H13 -0.34 -3.89 -0.47 -0.08 -0.13 -0.17
H14 -0.70 -3.81 -2.26 -0.24 0.34 1.22
H15 1.77 -0.30 -1.39 -0.61 -0.30 0.49
H16 -0.71 0.48 -2.14 1.76 1.27 0.58
H17 0.59 1.70 -1.80 3.28 4.64 -2.58
H18 -1.52 0.76 0.04 -1.59 -1.88 0.91
H19 -1.35 2.47 -0.50 1.07 -2.43 0.98
H20 0.76 2.67 0.99 -0.98 -0.14 -0.72
H21 -0.79 0.54 2.27 -2.89 -6.73 0.19
H22 0.50 1.60 3.08 -0.88 -1.32 -0.41
H23 1.56 -0.14 1.45 -0.98 1.62 -2.02
H24 2.39 1.02 0.32 -1.87 0.05 0.45

CSC[C@H](C=O)C(=O)O:

Energy above the relaxed shape: 5.36 eV

atom x y z Fx Fy Fz
C1 -0.31 -0.83 1.96 -10.42 -0.54 1.15
S2 -1.24 0.61 1.31 0.75 -0.80 0.80
C3 0.12 1.29 0.39 -8.59 0.58 -3.11
C4 0.26 0.66 -0.85 1.75 -3.88 -4.14
C5 -1.12 0.21 -1.58 4.60 6.10 4.47
O6 -1.13 -0.74 -2.21 -1.59 -5.53 -3.90
C7 1.28 -0.57 -0.59 -19.83 -3.29 -17.58
O8 2.06 -0.45 0.07 20.84 3.20 17.80
O9 1.11 -1.76 -1.31 0.30 1.18 0.82
H10 -1.16 -1.20 2.85 2.41 0.63 -2.52
H11 -0.19 -1.60 1.32 0.58 -2.45 -2.27
H12 0.41 -0.55 2.48 6.55 2.38 4.06
H13 -0.24 2.23 0.06 -0.97 1.74 0.26
H14 0.87 1.55 0.85 7.71 1.56 4.91
H15 0.87 1.29 -1.58 -0.98 -0.73 0.67
H16 -1.77 1.04 -1.51 -1.99 0.50 -0.26
H17 0.32 -1.54 -1.78 -1.12 -0.65 -1.16